# Calculated geometry (gas phase, Å, at the energy minimum)

28
C13H11F3O
C 0.025 0.094 -2.675
O 0.179 -2.018 3.261
H 2.257 0.250 1.898
C -2.122 1.321 1.474
C 0.123 0.300 0.126
F 0.225 -1.312 -4.543
C 0.139 0.416 1.550
C 1.316 -0.054 2.360
H -3.025 1.526 -0.451
C 0.018 -0.042 -4.167
F 0.992 0.687 -4.730
C 1.184 -0.307 -1.974
H 2.177 -1.873 3.130
H -0.962 1.006 3.266
H 2.032 -0.693 -2.522
H -2.973 1.714 2.011
H 2.122 -0.513 -0.090
C -1.034 0.705 -0.591
C 1.228 -0.204 -0.611
C -0.973 0.916 2.188
H -1.942 0.899 -2.542
H 1.276 0.406 3.348
H -0.604 -1.746 2.775
H 1.373 -2.068 1.569
C 1.313 -1.571 2.542
C -2.153 1.218 0.110
F -1.135 0.350 -4.712
C -1.057 0.591 -2.003
SMILES: OCCc1cccc2cc(C(F)(F)F)ccc12

43
C16H24O2S
C -2.787 -1.881 -1.522
H 2.428 1.399 -0.032
H 0.912 -1.720 -1.345
S -1.958 -1.349 -3.058
H -0.337 1.282 0.828
H 5.207 1.872 3.053
H -1.842 1.061 -3.154
C -0.315 1.896 -0.075
C -1.742 2.028 -0.567
C 1.056 -1.704 -0.271
H -4.009 1.300 -1.599
H -4.726 -1.034 -1.949
C -2.640 0.341 -2.986
H 0.831 1.990 -1.894
H -3.395 0.467 -3.762
H -1.758 2.486 -1.562
H 1.980 0.665 3.482
H 4.193 -0.203 2.873
C 1.561 -0.545 0.327
C 3.804 0.695 2.384
H -4.239 -0.880 -0.248
C 2.288 0.681 2.436
H -3.180 -2.884 -1.668
H 0.009 0.457 -1.629
H -2.067 -1.883 -0.707
C 0.723 -2.822 0.480
H -2.344 2.652 0.100
C 1.857 0.638 -0.563
H 2.482 0.301 -1.393
O -2.288 0.720 -0.609
O 4.249 1.870 3.048
H 4.141 0.683 1.343
H 1.516 -1.625 3.540
C -3.886 -0.854 -1.278
C 0.892 -2.797 1.860
C 0.574 1.249 -1.132
C -3.267 0.494 -1.601
H 0.636 -3.660 2.459
C 1.725 -0.518 1.719
H 1.917 1.613 2.010
H 0.072 2.878 0.206
H 0.337 -3.706 -0.009
C 1.389 -1.652 2.465
SMILES: OCCc1ccccc1CCCCO[C@@H]1CCSC1

28
C11H13N3O
H 2.353 1.772 -0.774
N -0.914 -3.922 1.351
H -2.584 -0.487 0.062
H -2.140 0.245 -2.093
H -0.389 1.705 2.265
C -0.373 1.289 -2.718
C 0.893 1.718 -2.346
H 2.205 0.487 1.228
C -1.088 -1.930 0.494
C -0.304 -2.650 -0.370
H -1.557 -0.096 1.420
N -1.437 -2.744 1.532
C 0.702 1.657 2.194
C -1.153 0.586 -1.805
C -0.692 0.309 -0.520
C 1.116 0.527 1.254
H 1.095 1.469 3.191
H 0.260 -4.690 -0.113
H 0.896 3.106 0.921
C -1.551 -0.510 0.412
H -0.752 1.495 -3.709
H 0.762 -0.420 1.663
H 0.186 -2.398 -1.292
C 1.364 1.443 -1.066
C 0.589 0.743 -0.140
H 1.514 2.260 -3.045
N -0.229 -3.872 0.202
O 1.230 2.910 1.800
SMILES: OCCc1ccccc1Cc1c[nH]nn1

22
C8H8F3NO2
C -0.027 0.190 -1.481
C -0.148 -0.131 -3.829
C 1.025 0.207 2.142
N -1.169 0.831 -1.511
H 2.079 0.023 1.938
H 1.682 -0.575 -0.425
C -1.612 1.307 -0.336
O 0.613 -2.204 2.157
C -0.935 1.147 0.856
F 0.598 -0.711 -4.755
H 0.992 -1.142 3.817
H -1.343 1.556 1.770
C 0.748 -0.037 -0.345
C 0.284 0.457 0.862
H -0.600 -0.825 3.122
H 0.949 1.082 2.790
C 0.453 -1.001 2.883
F -0.269 1.151 -4.137
H -2.554 1.838 -0.373
H 0.087 -2.146 1.356
F -1.349 -0.689 -3.856
O 0.496 -0.328 -2.647
SMILES: OCCc1ccnc(OC(F)(F)F)c1

30
C13H13N3O
C 2.768 -2.848 -1.843
H 4.362 -3.945 -0.885
C -0.038 2.243 2.115
H 3.892 -2.945 1.338
C -2.334 0.673 -1.655
C 1.753 -1.930 -1.630
H -1.903 -0.687 -0.048
H 1.100 -1.600 -2.425
C -2.541 2.380 1.153
H -3.566 2.471 0.817
H -2.620 4.168 2.340
H -2.847 -0.101 -2.236
C 3.563 -3.228 -0.769
H 2.933 -3.263 -2.828
H -2.874 1.610 -1.804
C -2.388 0.278 -0.180
H 1.375 0.136 1.608
N -0.776 3.274 2.512
C -2.016 3.331 2.016
O -1.020 0.866 -2.127
C -1.767 1.304 0.726
C 3.301 -2.667 0.475
C 1.580 -1.418 -0.345
C 0.555 0.239 0.896
H -3.438 0.166 0.097
N 0.537 -0.479 -0.165
H 0.964 2.191 2.526
C -0.451 1.251 1.216
H -0.437 0.306 -1.591
N 2.331 -1.779 0.695
SMILES: OCCc1ccncc1/C=N/c1ccccn1

30
C13H13N3O
H -1.914 2.144 -0.098
C -2.219 -2.066 -1.073
C 1.163 0.197 3.028
H 2.424 1.790 2.347
C 1.025 2.724 0.207
H -2.286 -4.202 -1.220
H 1.694 3.028 -1.810
N 0.048 -0.527 2.893
C -1.372 -0.957 -1.059
C 1.497 1.256 2.194
C -0.281 -3.431 -1.387
H 1.328 0.328 -1.272
C 1.184 2.248 -1.244
H 0.197 -4.390 -1.516
C -1.499 1.138 -0.069
O 1.951 1.072 -1.340
H 1.543 -2.303 -1.546
H 0.276 3.521 0.234
C -1.659 -3.322 -1.222
N -0.051 -1.047 -1.233
H -1.661 -0.782 1.782
C 0.471 -2.269 -1.400
C -0.758 -0.192 1.889
C 0.649 1.617 1.152
H 1.967 3.154 0.545
H 1.821 -0.088 3.838
C -0.512 0.853 0.997
N -1.944 0.324 -0.944
H 0.204 2.103 -1.705
H -3.284 -1.920 -0.966
SMILES: OCCc1ccncc1/C=N\c1ccccn1